## Computed tautomeric equilibria (gas phase, 298.15 K, ±0.5 kcal/mol)

tautomer A: tautomer B; ΔH (A to B) (kcal/mol); ΔG (A to B) (kcal/mol); B at equilibrium (%)
CC(=O)NCC(=C=O)S(C)(=O)=O: C=C(O)NCC(=C=O)S(C)(=O)=O; 25.4; 26.0; <1
CC(=O)NCC(=C=O)S(C)(=O)=O: CC(O)=NCC(=C=O)S(C)(=O)=O; 12.5; 12.8; <1
CC(=O)NCC(=C=O)[N+](=O)[O-]: CC(O)=NCC(=C=O)[N+](=O)[O-]; 14.2; 13.9; <1
CC(=O)NCC(=C=O)[N+](=O)[O-]: C=C(O)NCC(=C=O)[N+](=O)[O-]; 25.7; 26.4; <1
CC(=O)NCC(Cl)=C=O: CC(O)=NCC(Cl)=C=O; 13.6; 13.9; <1
CC(=O)NCC(Cl)=C=O: C=C(O)NCC(Cl)=C=O; 24.6; 25.5; <1